Isomers (computed, isolated molecules, 298.15 K)

C8H13BO5 (±0.2 kcal/mol)

isomer	enthalpy above the lowest of these (kcal/mol)
C=C[C@H](OC/C=C/OC(C)=O)B(O)O	0.0
C=C[C@H](OC/C=C\OC(C)=O)B(O)O	1.0

C8H15NO3 (±0.2 kcal/mol)

isomer	enthalpy above the lowest of these (kcal/mol)
CO[C@H]1CCC[C@H](NC(C)=O)O1	1.7
CO[C@H]1CCC[C@@H](NC(C)=O)O1	0.0

C11H13BO2 (±0.2 kcal/mol)

isomer	enthalpy above the lowest of these (kcal/mol)
C=C(C)/C=C\c1cccc(B(O)O)c1	5.6
C=C(C)/C=C/c1cccc(B(O)O)c1	0.0

C9H9F3N2O3S (±0.8 kcal/mol)

isomer	enthalpy above the lowest of these (kcal/mol)
O=C[C@H](CO)c1cc(SCOC(F)(F)F)cnn1	49.7
NC(=O)c1cccc(S(=O)(=O)NCC(F)(F)F)c1	0.0

C9H15N3O (±0.2 kcal/mol)

isomer	enthalpy above the lowest of these (kcal/mol)
C#C[C@]12NCCC[C@@H]1OC[C@H]2NN	4.5
C#C[C@]12NCCC[C@H]1OC[C@H]2NN	0.4
C#C[C@]12NCCC[C@@H]1OC[C@@H]2NN	4.5
C#C[C@]12NCCC[C@H]1OC[C@@H]2NN	0.0

C13H14FN (±0.7 kcal/mol)

isomer	enthalpy above the lowest of these (kcal/mol)
CC(C)(C)c1ccc2ccc(F)nc2c1	0.0
N#C[C@@H]1CC[C@H](c2ccc(F)cc2)CC1	11.5
Nc1ccc(/C=C/C=C/C=C/CF)cc1	42.1
C#CC/C=C/N(C)Cc1ccc(F)cc1	77.2
N#C[C@H](CC1CCC1)c1ccc(F)cc1	37.4

C9H8N2O (±0.5 kcal/mol)

isomer	enthalpy above the lowest of these (kcal/mol)
Nc1ncccc1-c1ccco1	6.3
CC(=O)c1[nH]cc2cnccc12	0.0

C16H17F2N3O3 (±0.3 kcal/mol)

isomer	enthalpy above the lowest of these (kcal/mol)
C#C[C@H]1CC[C@@H](C(=O)Cc2cc(O)c(F)nn2)CC[C@]1(F)C(N)=O	1.6
C#C[C@H]1CC[C@H](C(=O)Cc2cc(O)c(F)nn2)CC[C@]1(F)C(N)=O	0.0
C#C[C@H]1CC[C@@H](C(=O)Cc2cc(O)c(F)nn2)CC[C@@]1(F)C(N)=O	2.1
C#C[C@H]1CC[C@H](C(=O)Cc2cc(O)c(F)nn2)CC[C@@]1(F)C(N)=O	0.8